**Reaction energies, computed (isolated molecules, 298.15 K, from a machine-learned potential, ±4 kJ/mol)**

reaction                                                                                         type                                             reaction enthalpy (kJ/mol)
O=C(OCCF)OCc1ccc(Cl)cc1 + O ⇌ O=C(O)OCc1ccc(Cl)cc1 + OCCF                                        hydrolysis of the C(=O)-O bond                   9.7
O=C(OCCF)OCc1ccc(Cl)cc1 + ClCl ⇌ O=C(OCCF)OC(Cl)c1ccc(Cl)cc1 + Cl                                chlorination of a saturated carbon               -119.7
O=C(OCCF)OCc1ccc(Cl)cc1 + ClCl ⇌ O=C(OCCF)OCc1ccc(Cl)c(Cl)c1 + Cl                                chlorination of the aromatic ring                -113.4
O=C(OCCF)OCc1ccc(Cl)cc1 + ClCl ⇌ O=C(OCCF)OCc1ccc(Cl)cc1Cl + Cl                                  chlorination of the aromatic ring                -118.9
O=C(OCCF)OCc1ccc(Cl)cc1 + ClCl ⇌ O=C(OCc1ccc(Cl)cc1)OCC(F)Cl + Cl                                chlorination of a saturated carbon               -124.0
O=C(OCCF)OCc1ccc(Cl)cc1 + O[N+](=O)[O-] ⇌ O=C(OCCF)OCc1ccc(Cl)cc1[N+](=O)[O-] + O                nitration of the aromatic ring with nitric acid  -112.5
O=C(OCCF)OCc1ccc(Cl)cc1 + C ⇌ COC(=O)OCCF + Cc1ccc(Cl)cc1                                        exchange of groups with methane                  16.5
O=C(OCCF)OCc1ccc(Cl)cc1 + O ⇌ O=C(O)OCCF + OCc1ccc(Cl)cc1                                        hydrolysis of the C(=O)-O bond                   20.2
NC(=O)c1ccc(N[N+](=O)[O-])cc1 + ClCl ⇌ NC(=O)c1ccc(N[N+](=O)[O-])cc1Cl + Cl                      chlorination of the aromatic ring                -109.2
NC(=O)c1ccc(N[N+](=O)[O-])cc1 + C ⇌ Cc1ccc(N[N+](=O)[O-])cc1 + NC=O                              exchange of groups with methane                  32.6
NC(=O)c1ccc(N[N+](=O)[O-])cc1 + O[N+](=O)[O-] ⇌ NC(=O)c1ccc(N[N+](=O)[O-])c([N+](=O)[O-])c1 + O  nitration of the aromatic ring with nitric acid  -112.9
NC(=O)c1ccc(N[N+](=O)[O-])cc1 + O ⇌ N + O=C(O)c1ccc(N[N+](=O)[O-])cc1                            hydrolysis of the C(=O)-N bond                   0.3
NC(=O)c1ccc(N[N+](=O)[O-])cc1 + O[N+](=O)[O-] ⇌ NC(=O)c1ccc(N[N+](=O)[O-])cc1[N+](=O)[O-] + O    nitration of the aromatic ring with nitric acid  -94.4
NC(=O)c1ccc(N[N+](=O)[O-])cc1 + ClCl ⇌ NC(=O)c1ccc(N[N+](=O)[O-])c(Cl)c1 + Cl                    chlorination of the aromatic ring                -119.7
O=C(Cc1ccc(F)cc1)N=Cc1ccncc1 + C ⇌ C=NC(=O)Cc1ccc(F)cc1 + Cc1ccncc1                              exchange of groups with methane                  39.9
O=C(Cc1ccc(F)cc1)N=Cc1ccncc1 + ClCl ⇌ O=C(N=Cc1ccncc1)C(Cl)c1ccc(F)cc1 + Cl                      chlorination of a saturated carbon               -108.0
O=C(Cc1ccc(F)cc1)N=Cc1ccncc1 + O[N+](=O)[O-] ⇌ O=C(Cc1ccc(F)cc1[N+](=O)[O-])N=Cc1ccncc1 + O      nitration of the aromatic ring with nitric acid  -119.4
O=C(Cc1ccc(F)cc1)N=Cc1ccncc1 + ClCl ⇌ O=C(Cc1ccc(F)c(Cl)c1)N=Cc1ccncc1 + Cl                      chlorination of the aromatic ring                -111.0
O=C(Cc1ccc(F)cc1)N=Cc1ccncc1 + O[N+](=O)[O-] ⇌ O=C(Cc1ccc(F)cc1)N=Cc1ccncc1[N+](=O)[O-] + O      nitration of the aromatic ring with nitric acid  -101.4
O=C(Cc1ccc(F)cc1)N=Cc1ccncc1 + [H][H] ⇌ O=C(Cc1ccc(F)cc1)NCc1ccncc1                              hydrogenation of the C=N bond                    -132.6
O=C(Cc1ccc(F)cc1)N=Cc1ccncc1 + C ⇌ CCc1ccc(F)cc1 + O=CN=Cc1ccncc1                                exchange of groups with methane                  43.2
O=C(Cc1ccc(F)cc1)N=Cc1ccncc1 + ClCl ⇌ O=C(Cc1ccc(F)cc1)N=Cc1ccncc1Cl + Cl                        chlorination of the aromatic ring                -115.9